## Proton affinities, computed (isolated molecules, 298.15 K, machine-learned potential, ±2 kJ/mol)

### COC(CCCO)(OC)OC(F)(F)F

{"ion_formed": "COC(CCCO)(OC(F)(F)F)[OH+]C", "atom": "O", "proton_affinity_kj_per_mol": 867}

### CC(N)C(=O)NC[N+](=O)[O-]

{"ion_formed": "CC([NH3+])C(=O)NC[N+](=O)[O-]", "atom": "N", "proton_affinity_kj_per_mol": 897}
{"ion_formed": "CC(N)C(=[OH+])NC[N+](=O)[O-]", "atom": "O", "proton_affinity_kj_per_mol": 875}

### C#Cc1ccc(SC)cn1

{"ion_formed": "C#Cc1ccc(SC)c[nH+]1", "atom": "N", "proton_affinity_kj_per_mol": 942}
{"ion_formed": "C#Cc1ccc([SH+]C)cn1", "atom": "S", "proton_affinity_kj_per_mol": 814}

### O=C1OC(C2CC2)CC1Cc1ccccc1

{"ion_formed": "[OH+]=C1OC(C2CC2)CC1Cc1ccccc1", "atom": "O", "proton_affinity_kj_per_mol": 888}
{"ion_formed": "O=C1[OH+]C(C2CC2)CC1Cc1ccccc1", "atom": "O", "proton_affinity_kj_per_mol": 809}

### c1nnc(CC2CSCC3CNCSC32)o1

{"ion_formed": "c1nnc(CC2CSCC3C[NH2+]CSC32)o1", "atom": "N", "proton_affinity_kj_per_mol": 930}
{"ion_formed": "c1n[nH+]c(CC2CSCC3CNCSC32)o1", "atom": "N", "proton_affinity_kj_per_mol": 908}
{"ion_formed": "c1[nH+]nc(CC2CSCC3CNCSC32)o1", "atom": "N", "proton_affinity_kj_per_mol": 885}
{"ion_formed": "c1nnc(CC2CSCC3CNC[SH+]C32)o1", "atom": "S", "proton_affinity_kj_per_mol": 862}
{"ion_formed": "c1nnc(CC2C[SH+]CC3CNCSC32)o1", "atom": "S", "proton_affinity_kj_per_mol": 853}

### OCCC1COOO1

{"ion_formed": "[OH2+]CCC1COOO1", "atom": "O", "proton_affinity_kj_per_mol": 830}

### C#Cc1cccc(S(C)(=O)=O)n1

{"ion_formed": "C#Cc1cccc(S(C)(=O)=O)[nH+]1", "atom": "N", "proton_affinity_kj_per_mol": 902}
{"ion_formed": "C#Cc1cccc(S(C)(=O)=[OH+])n1", "atom": "O", "proton_affinity_kj_per_mol": 841}

### CCCNC(=O)C(CCC)C(=O)O

{"ion_formed": "CCCNC(=[OH+])C(CCC)C(=O)O", "atom": "O", "proton_affinity_kj_per_mol": 923}